**Calculated bonds broken and formed (gas phase, 298.15 K, bond dissociation enthalpies in kcal/mol, from a machine-learned potential, ±0.5 kcal/mol)**

CC1CCNC(=O)C1 + hydrogen peroxide (OO) -> O=C1CC(CO)CCN1 + water (O): ΔH -61.1 kcal/mol
  broken: C-H in CC1CCNC(=O)C1 102.4, O-O in hydrogen peroxide (OO) 50.1
  formed: C-O in O=C1CC(CO)CCN1 95.0, H-O in water (O) 118.6